**Car of single atoms of F and Li, Li13F13, calculated**

Start (Å):
F -5.82 0.03 -0.11
Li -4.24 0.03 0.11
F -2.36 -0.06 -0.04
F -0.54 0.02 -0.00
Li 1.03 -0.10 -0.03
Li 2.65 0.00 -0.05
Li 4.46 -0.13 -0.05
Li 5.83 0.30 0.01
Li 5.76 2.02 -0.16
Li 4.23 2.32 0.04
F 2.69 2.43 0.05
Li 2.07 4.03 -0.15
Li 0.72 4.70 -0.09
Li -1.05 4.55 -0.03
F -2.38 4.40 -0.09
Li -3.25 2.62 0.05
F -4.74 2.32 -0.03
F -5.84 1.74 0.14
F -1.91 -1.75 0.08
Li -5.15 -1.77 -0.07
F -4.24 -3.01 -0.01
F -2.70 -3.17 0.06
F 5.02 -1.64 -0.06
F 1.80 -1.76 -0.06
Li 2.59 -3.19 -0.01
F 4.27 -3.09 0.06

Relaxed: Li13F13
Energy released: 54.5 eV, ±2%

Heated to 2200 K, 1.5 ps at each temperature: Li6F5, Li3F3, Li2F2, Li2F and 2 F

* * *

**Star of single atoms of C, C21**

Start (Å):
C (0.08, 5.05, -0.14); C (-0.49, 3.70, 0.03); C (-0.87, 2.30, -0.12); C (-1.39, 0.81, -0.01); C (-1.92, -0.44, -0.01); C (-2.26, -1.88, -0.03); C (-2.67, -3.35, 0.06); C (-1.33, -2.99, 0.04); C (-0.24, -2.16, 0.03); C (1.05, -1.26, -0.04); C (2.27, -0.20, -0.07); C (3.41, 0.52, -0.05); C (4.58, 1.38, -0.06); C (2.15, 1.64, 0.05); C (0.78, 1.51, -0.04); C (-2.15, 1.53, -0.01); C (-3.67, 1.68, -0.09); C (-3.35, 0.48, 0.03); C (1.34, -2.89, 0.08); C (2.50, -3.80, -0.04); C (2.29, -1.82, -0.09)

Relaxed: C21
Energy released: 3180 kJ/mol, ±2%

* * *

**Star of single atoms of Na, Na20**

Start (Å):
Na -0.96 7.01 0.02
Na -1.69 4.35 -0.07
Na -2.72 1.79 0.06
Na -3.42 -0.96 0.06
Na -4.18 -3.56 -0.06
Na -5.09 -6.31 0.08
Na -2.51 -5.46 0.05
Na -0.23 -3.84 -0.02
Na 1.91 -2.22 -0.01
Na 4.35 -0.51 0.05
Na 6.50 1.00 -0.11
Na 8.85 2.72 -0.03
Na 4.16 3.02 0.04
Na 1.38 3.03 0.11
Na -4.22 3.02 0.05
Na -6.96 3.02 -0.04
Na -6.48 1.08 -0.02
Na 2.61 -5.57 -0.09
Na 4.80 -7.09 0.02
Na 4.33 -3.45 0.08

Relaxed: Na20
Energy released: 1014 kJ/mol, ±2%

Relaxed positions (Å):
Na (2.31, 3.41, -1.59); Na (-0.11, 2.44, 1.06); Na (0.10, 0.89, -2.69); Na (-3.55, 1.30, 1.09); Na (-2.31, -1.40, 2.90); Na (-2.27, -3.80, -0.04); Na (0.25, -3.85, 2.68); Na (-3.03, -0.85, -2.14); Na (-0.38, -0.86, 0.25); Na (3.02, 0.07, -1.03); Na (5.42, -0.53, 1.47); Na (5.87, 2.05, -0.89); Na (3.38, 2.44, 1.73); Na (1.78, -0.47, 2.84); Na (-2.65, 2.77, -1.88); Na (-6.02, 0.85, -1.61); Na (-5.28, -1.75, 0.58); Na (0.41, -2.78, -2.37); Na (0.68, -5.79, -0.55); Na (2.81, -3.06, 0.33)

Heated to 2200 K, 1.5 ps at each temperature: Na10, Na6, Na2 and 2 Na